Computed enthalpies of isomers (gas phase, 298.15 K)

C6H8N2O3 (±0.5 kcal/mol)

isomer: enthalpy above the lowest of these (kcal/mol)
N#CCCC(=O)OCC(N)=O: 0.0
O=C(O)c1cc(CCO)[nH]n1: 11.0
CC(=O)Oc1cc(CO)[nH]n1: 25.3
CC(=O)OC/C(CC#N)=N/O: 48.7
CN(C)c1ccc([N+](=O)[O-])o1: 101.5
O=C(C[N+](=O)[O-])/N=C/C1CC1: 104.5

C7H7N3O2S (±0.6 kcal/mol)

CC(=O)c1cc(C(N)=O)nc(S)n1: 0.0
CSc1cc(C=O)nc(C(N)=O)n1: 9.8

C7H13NO (±0.19 kcal/mol)

CC/C(=N\O)C1CCC1: 0.0
CC/C(=N/O)C1CCC1: 0.7

C11H17BN2O6 (±0.3 kcal/mol)

CC#C[C@@H]1C[C@](NC(=O)COC)(C(=O)NB(O)O)CO1: 0.0
CC#C[C@@H]1C[C@@](NC(=O)COC)(C(=O)NB(O)O)CO1: 2.5